Bond strengths of OCCC1CC=CCC1, computed (isolated molecules, 298.15 K, ±2 kJ/mol)

bond: radicals formed | bond dissociation enthalpy (kJ/mol)
C-H: OCCC1CC=[C]CC1 + [H] (hydrogen atom) | 458.1
C-H: OCCC1C[C]=CCC1 + [H] (hydrogen atom) | 456.8
O-H: [O]CCC1CC=CCC1 + [H] (hydrogen atom) | 439.4
C-H: OC[CH]C1CC=CCC1 + [H] (hydrogen atom) | 416.6
C-H: OCCC1[CH]CC=CC1 + [H] (hydrogen atom) | 415.1
C-H: OCC[C]1CC=CCC1 + [H] (hydrogen atom) | 403.8
C-H: O[CH]CC1CC=CCC1 + [H] (hydrogen atom) | 396.2
C-O: [OH] (hydroxyl radical) + [CH2]CC1CC=CCC1 | 393.8
C-C: [CH2]CO + [CH]1CC=CCC1 | 370.2
C-C: [CH2]O + [CH2]C1CC=CCC1 | 360.6
C-H: OCCC1C[CH]C=CC1 + [H] (hydrogen atom) | 353.8
C-H: OCCC1[CH]C=CCC1 + [H] (hydrogen atom) | 353.0